## Computed reaction enthalpies from bond strengths (gas phase, 298.15 K, bond dissociation enthalpies in kcal/mol, ±0.5 kcal/mol)

COC(=O)CC(C)C(C)C + BrBr → CBr + COC(=O)CC(Br)C(C)C: ΔH -7.7 kcal/mol
  broken: C-C in COC(=O)CC(C)C(C)C 88.2, Br-Br in BrBr 46.0
  formed: C-Br in CBr 70.2, C-Br in COC(=O)CC(Br)C(C)C 71.7

COC(=O)CC(C)C1CC1 + BrBr → COC(=O)CC(Br)C1CC1 + CBr: ΔH -6.2 kcal/mol
  broken: C-C in COC(=O)CC(C)C1CC1 88.0, Br-Br in BrBr 46.0
  formed: C-Br in COC(=O)CC(Br)C1CC1 70.0, C-Br in CBr 70.2

COC(=O)CC(C)C=O + O → COC(=O)CC(O)C=O + C: ΔH 7.0 kcal/mol
  broken: C-C in COC(=O)CC(C)C=O 81.1, O-H in O 118.6
  formed: C-O in COC(=O)CC(O)C=O 88.0, C-H in C 104.7

COC(=O)CC(C)OC + ClCl → CCl + COC(=O)CC(Cl)OC: ΔH -23.4 kcal/mol
  broken: C-C in COC(=O)CC(C)OC 87.1, Cl-Cl in ClCl 57.8
  formed: C-Cl in CCl 83.6, C-Cl in COC(=O)CC(Cl)OC 84.7

COC(=O)CC(C)S + O → COC(=O)O + CC(C)S: ΔH -0.4 kcal/mol
  broken: C-C in COC(=O)CC(C)S 93.5, O-H in O 118.6
  formed: C-O in COC(=O)O 111.9, C-H in CC(C)S 100.6

COC(=O)CC(C)c1ccccc1 + C → COC(C)=O + CC(C)c1ccccc1: ΔH 2.9 kcal/mol
  broken: C-C in COC(=O)CC(C)c1ccccc1 94.2, C-H in C 104.7
  formed: C-C in COC(C)=O 94.5, C-H in CC(C)c1ccccc1 101.5

COC(C)CC#N + [H][H] → C#N + COC(C)C: ΔH -2.7 kcal/mol
  broken: C-C in COC(C)CC#N 122.3, H-H in [H][H] 104.1
  formed: C-H in C#N 126.3, C-H in COC(C)C 102.8

COC(C)CC(=O)O + BrBr → O=C(O)CBr + COC(C)Br: ΔH -4.4 kcal/mol
  broken: C-C in COC(C)CC(=O)O 82.1, Br-Br in BrBr 46.0
  formed: C-Br in O=C(O)CBr 62.0, C-Br in COC(C)Br 70.5